Computed reaction energies (gas phase, 298.15 K, ±0.6 kcal/mol)

{"reaction": "N#CN1CCOC(N)C1 + O (water) → NC(=O)N1CCOC(N)C1", "type": "addition of water to the C≡N bond", "heat_of_reaction_kcal_per_mol": -29.9, "gibbs_energy_of_reaction_kcal_per_mol": -18.5, "log10_k": 13.6}
{"reaction": "N#CN1CCOC(N)C1 + ClCl (chlorine) → N#CN1CC(N)OC(Cl)C1 + Cl (hydrogen chloride)", "type": "chlorination of a saturated carbon", "heat_of_reaction_kcal_per_mol": -29.7, "gibbs_energy_of_reaction_kcal_per_mol": -29.2, "log10_k": 21.4}
{"reaction": "N#CN1CCOC(N)C1 + ClCl (chlorine) → N#CN1CCOC(N)C1Cl + Cl (hydrogen chloride)", "type": "chlorination of a saturated carbon", "heat_of_reaction_kcal_per_mol": -28.1, "gibbs_energy_of_reaction_kcal_per_mol": -27.3, "log10_k": 20.0}